## Enthalpies of isomers (computed, gas phase, 298.15 K, from a machine-learned potential, ±0.2 kcal/mol)

### C10H11NO

isomer: relative enthalpy (kcal/mol)
C=C/C=C(/CC#N)C(=O)C1CC1: 1.3
C=C/C=C(\CC#N)C(=O)C1CC1: 0.0

### C9H14O3

CO[C@H]1C=CCC[C@H]1OC(C)=O: 0.3
CO[C@H]1C=CCC[C@@H]1OC(C)=O: 0.0

### C11H7N5S

C(=N/c1nncs1)/c1cnnc2ccccc12: 5.7
C(=N\c1nncs1)/c1cnnc2ccccc12: 0.0